## Isomers (calculated, gas phase, 298.15 K)

### C13H26ClNO (±0.7 kcal/mol)

{"isomer": "CCO[C@H]1N[C@H](CCCl)CC[C@H]1C(C)(C)C", "delta_h_relative_to_the_lowest_isomer_listed_kcal_per_mol": 1.7}
{"isomer": "CC(C)(CN)[C@H]1CC[C@H](CCl)[C@@H](CCO)C1", "delta_h_relative_to_the_lowest_isomer_listed_kcal_per_mol": 0.0}

### C8H13FO3S (±0.2 kcal/mol)

{"isomer": "CS(=O)(=O)[C@H]1CC[C@@H](F)[C@H](C=O)C1", "delta_h_relative_to_the_lowest_isomer_listed_kcal_per_mol": 0.7}
{"isomer": "CS(=O)(=O)[C@H]1CC[C@H](F)[C@H](C=O)C1", "delta_h_relative_to_the_lowest_isomer_listed_kcal_per_mol": 0.0}
{"isomer": "CS(=O)(=O)[C@H]1CC[C@H](F)[C@@H](C=O)C1", "delta_h_relative_to_the_lowest_isomer_listed_kcal_per_mol": 1.1}
{"isomer": "CS(=O)(=O)[C@H]1CC[C@@H](F)[C@@H](C=O)C1", "delta_h_relative_to_the_lowest_isomer_listed_kcal_per_mol": 0.8}